## Dissociation curves (calculated, gas phase, molecules kept rigid in the shapes that they have in contact, zero with the same shapes far apart, ±0.1 kcal/mol)

### C#CC[SiH2]C and CC#N, Si···N

distance (Å): interaction energy (kcal/mol)
3.66: -2.5
3.86: -4.2
4.06: -4.6
4.26: -4.3
4.46: -3.9
4.76: -3.1
5.06: -2.4
5.56: -1.5
6.06: -1.0
7.06: -0.5
8.06: -0.2
10.06: -0.1

### N[C@@H]1C[C@@H]1Cl and CC(C)=O, N···C

2.69: -2.9
2.89: -5.0
3.09: -5.5
3.29: -5.2
3.49: -4.6
3.79: -3.6
4.09: -2.7
4.59: -1.7
5.09: -1.1
6.09: -0.4
7.09: -0.2
9.09: -0.1